Isomers of C14H17N3O5S2 (computed, isolated molecules, 298.15 K, ±4 kJ/mol):

| isomer | relative enthalpy (kJ/mol) |
| --- | --- |
| C#C[C@H]1[C@H](C)[C@@H](C(=O)O)[C@H](/C(S)=N\c2cnoc2)C[C@@H]1S(N)(=O)=O | 141.0 |
| CSCSCOC(=O)c1cc(Oc2[nH]cc3c2CO[C@H](O)C3)n[nH]1 | 0.0 |
| CS[C@H]1SCO[C@]2(C)[C@H]([C@H](C#N)c3cc([N+](=O)[O-])on3)OCC[C@H]12 | 395.2 |